Calculated electron affinities of radicals (gas phase, 298.15 K, from a machine-learned potential, ±0.5 kcal/mol)

radical                  anion                     electron affinity (kcal/mol)
[CH2]C(=O)COC(=O)C(N)Br  [CH2-]C(=O)COC(=O)C(N)Br  54.0
CC(=O)[CH]OC(=O)C(N)Br   CC(=O)[CH-]OC(=O)C(N)Br   51.4
CC(=O)COC(=O)[C](N)Br    CC(=O)COC(=O)[C-](N)Br    41.9
COC([O])CC1CO1           COC([O-])CC1CO1           59.5
CO[CH]C(=O)N(C)COC       CO[CH-]C(=O)N(C)COC       34.1
[CH2]S(=O)(=O)OCCCC=C    C=CCCCOS([CH2-])(=O)=O    56.8
[C]#CCC=COC              [C-]#CCC=COC              68.5